Reaction energies, calculated (isolated molecules, 298.15 K, from a machine-learned potential, ±0.8 kcal/mol)

{"reaction": "CCc1cc2cccc(CO)c2[nH]1 + O[N+](=O)[O-] -> CCc1[nH]c2c(CO)cccc2c1[N+](=O)[O-] + O", "type": "nitration of the aromatic ring with nitric acid", "heat_of_reaction_kcal_per_mol": -32.6}
{"reaction": "CCc1cc2cccc(CO)c2[nH]1 + O[N+](=O)[O-] -> CCc1cc2ccc([N+](=O)[O-])c(CO)c2[nH]1 + O", "type": "nitration of the aromatic ring with nitric acid", "heat_of_reaction_kcal_per_mol": -29.5}
{"reaction": "CCc1cc2cccc(CO)c2[nH]1 -> CCc1cc2cccc(C=O)c2[nH]1 + [H][H]", "type": "loss of hydrogen from the alcohol", "heat_of_reaction_kcal_per_mol": 11.0}
{"reaction": "CCc1cc2cccc(CO)c2[nH]1 + C -> CC + Cc1cc2cccc(CO)c2[nH]1", "type": "exchange of groups with methane", "heat_of_reaction_kcal_per_mol": 2.4}